Computed enthalpies of isomers of C12H14N2O (gas phase, 298.15 K, machine-learned potential, ±1 kJ/mol)

isomer,enthalpy above the lowest of these (kJ/mol)
Nc1ccc([C@@H]2NC(=O)[C@H]2C2CC2)cc1,0
Nc1ccc([C@@H]2NC(=O)[C@@H]2C2CC2)cc1,2